Relaxed molecules, calculated positions (Å). Atoms in the order of the SMILES, hydrogens last

Positions:
C1 0.426 1.085 -1.259
C2 -0.195 -0.107 -0.586
C3 0.536 -0.740 0.606
C4 -0.786 -0.526 1.349
O5 -1.315 0.257 0.259
H6 1.293 0.777 -1.845
H7 0.744 1.813 -0.513
H8 -0.290 1.562 -1.926
H9 -0.515 -0.847 -1.325
H10 1.349 -0.120 0.978
H11 0.875 -1.764 0.488
H12 -0.752 0.043 2.275
H13 -1.369 -1.437 1.500

Bonds of each atom but hydrogen, with their lengths:
C1: C2 1.503, H6 1.091, H7 1.090, H8 1.089
C2: C1 1.503, C3 1.535, O5 1.449, H9 1.094
C3: C2 1.535, C4 1.532, H10 1.088, H11 1.085
C4: C3 1.532, O5 1.443, H12 1.087, H13 1.092
O5: C2 1.449, C4 1.443

SMILES: C[C@H]1CCO1

Positions:
C1 1.398 1.171 2.480
C2 1.992 1.645 1.384
O3 1.787 1.275 0.094
C4 0.871 0.204 -0.124
C5 1.099 -0.226 -1.542
C6 1.220 -1.484 -1.989
B7 1.205 -2.808 -1.167
O8 0.852 -2.834 0.151
O9 1.542 -4.005 -1.739
C10 -0.569 0.642 0.048
C11 -1.532 -0.293 0.419
C12 -2.865 0.082 0.534
C13 -3.244 1.396 0.278
C14 -2.284 2.331 -0.094
C15 -0.950 1.956 -0.210
H16 1.695 1.575 3.434
H17 0.626 0.419 2.462
H18 2.742 2.421 1.431
H19 1.094 -0.610 0.566
H20 1.141 0.605 -2.241
H21 1.359 -1.578 -3.063
H22 0.919 -3.724 0.507
H23 1.790 -3.930 -2.660
H24 -1.230 -1.314 0.616
H25 -3.606 -0.647 0.828
H26 -4.280 1.691 0.369
H27 -2.571 3.354 -0.290
H28 -0.200 2.684 -0.485

Bonds of each atom but hydrogen, with their lengths:
C1: C2 1.334, H16 1.078, H17 1.078
C2: C1 1.334, O3 1.358, H18 1.080
O3: C2 1.358, C4 1.426
C4: O3 1.426, C5 1.499, C10 1.515, H19 1.090
C5: C4 1.499, C6 1.341, H20 1.087
C6: C5 1.341, B7 1.558, H21 1.087
B7: C6 1.558, O8 1.365, O9 1.369
O8: B7 1.365, H22 0.961
O9: B7 1.369, H23 0.957
C10: C4 1.515, C11 1.393, C15 1.392
C11: C10 1.393, C12 1.390, H24 1.083
C12: C11 1.390, C13 1.391, H25 1.080
C13: C12 1.391, C14 1.391, H26 1.081
C14: C13 1.391, C15 1.391, H27 1.080
C15: C10 1.392, C14 1.391, H28 1.081

Double bonds: C1=C2, C5=C6
Aromatic bonds: C10:C11, C10:C15, C11:C12, C12:C13, C13:C14, C14:C15

SMILES: C=CO[C@H](/C=C\B(O)O)c1ccccc1